Electron affinities of radicals, calculated (gas phase, 298.15 K, ±2 kJ/mol)

| radical | anion | electron affinity (kJ/mol) |
| --- | --- | --- |
| C#CCNC(=O)[C](N)C1CC1 | C#CCNC(=O)[C-](N)C1CC1 | 96.1 |
| [NH]CCOC(=O)NC[N+](=O)[O-] | [NH-]CCOC(=O)NC[N+](=O)[O-] | 118.1 |
| N#Cc1cccc(C[NH])c1 | N#Cc1cccc(C[NH-])c1 | 134.4 |
| O=C(NC1CCCC(Sc2cc[nH]n2)C1)[C]1CCOCC1 | O=C(NC1CCCC(Sc2cc[nH]n2)C1)[C-]1CCOCC1 | 144.9 |
| CC(C)[C](C#N)COc1ccccc1 | CC(C)[C-](C#N)COc1ccccc1 | 180.8 |
| N#C[C]1CC1C=CC(=O)O | N#C[C-]1CC1C=CC(=O)O | 217.6 |
| [CH2]C(=O)c1coc(C(N)=O)n1 | [CH2-]C(=O)c1coc(C(N)=O)n1 | 227.1 |
| [CH2]S(=O)(=O)C(=O)CC(=O)SC | [CH2-]S(=O)(=O)C(=O)CC(=O)SC | 273.2 |
| O=C([N]C1CCCC(Sc2cc[nH]n2)C1)C1CCOCC1 | O=C([N-]C1CCCC(Sc2cc[nH]n2)C1)C1CCOCC1 | 293.1 |
| C#CC[N]C(=O)C(N)C1CC1 | C#CC[N-]C(=O)C(N)C1CC1 | 306.7 |
| [C]#CCNC(=O)C(N)C1CC1 | [C-]#CCNC(=O)C(N)C1CC1 | 321.2 |
| O=C(NC1CCCC(SC2=N[N]C=C2)C1)C1CCOCC1 | O=C(NC1CCCC(Sc2cc[n-]n2)C1)C1CCOCC1 | 330.1 |
| CC(=O)c1coc(C([NH])=O)n1 | CC(=O)c1coc(C([NH-])=O)n1 | 340.1 |
| NCCOC(=O)[N]C[N+](=O)[O-] | NCCOC(=O)[N-]C[N+](=O)[O-] | 346.0 |
| CSC(=O)[CH]C(=O)S(C)(=O)=O | CSC(=O)[CH-]C(=O)S(C)(=O)=O | 357.5 |
| N#CC1CC1C=CC([O])=O | N#CC1CC1C=CC(=O)[O-] | 363.3 |